## Bond strengths (computed, isolated molecules, 298.15 K, machine-learned potential, ±2 kJ/mol)

### [SiH3]CCCc1cccs1

{"bond": "C-H", "radicals_formed": "[SiH3]CCCc1cc[c]s1 + [H]", "bond_dissociation_enthalpy_kj_per_mol": 490.5}
{"bond": "C-H", "radicals_formed": "[SiH3]CCCc1[c]ccs1 + [H]", "bond_dissociation_enthalpy_kj_per_mol": 482.7}
{"bond": "C-H", "radicals_formed": "[SiH3]CCCc1c[c]cs1 + [H]", "bond_dissociation_enthalpy_kj_per_mol": 481.0}
{"bond": "C-C", "radicals_formed": "[CH2]CC[SiH3] + [c]1cccs1", "bond_dissociation_enthalpy_kj_per_mol": 453.0}
{"bond": "C-H", "radicals_formed": "[SiH3][CH]CCc1cccs1 + [H]", "bond_dissociation_enthalpy_kj_per_mol": 407.4}
{"bond": "C-H", "radicals_formed": "[SiH3]C[CH]Cc1cccs1 + [H]", "bond_dissociation_enthalpy_kj_per_mol": 406.9}
{"bond": "Si-H", "radicals_formed": "[SiH2]CCCc1cccs1 + [H]", "bond_dissociation_enthalpy_kj_per_mol": 386.5}
{"bond": "C-C", "radicals_formed": "[CH2][SiH3] + [CH2]Cc1cccs1", "bond_dissociation_enthalpy_kj_per_mol": 363.5}
{"bond": "C-Si", "radicals_formed": "[SiH3] + [CH2]CCc1cccs1", "bond_dissociation_enthalpy_kj_per_mol": 358.2}
{"bond": "C-H", "radicals_formed": "[SiH3]CC[CH]c1cccs1 + [H]", "bond_dissociation_enthalpy_kj_per_mol": 356.6}
{"bond": "C-C", "radicals_formed": "[CH2]C[SiH3] + [CH2]c1cccs1", "bond_dissociation_enthalpy_kj_per_mol": 303.5}

### c1cc(CCCC2CCC2)ccn1

{"bond": "C-H", "radicals_formed": "[c]1cnccc1CCCC1CCC1 + [H]", "bond_dissociation_enthalpy_kj_per_mol": 472.7}
{"bond": "C-H", "radicals_formed": "[c]1cc(CCCC2CCC2)ccn1 + [H]", "bond_dissociation_enthalpy_kj_per_mol": 448.5}
{"bond": "C-C", "radicals_formed": "[c]1ccncc1 + [CH2]CCC1CCC1", "bond_dissociation_enthalpy_kj_per_mol": 431.1}
{"bond": "C-H", "radicals_formed": "[CH]1CCC1CCCc1ccncc1 + [H]", "bond_dissociation_enthalpy_kj_per_mol": 420.5}
{"bond": "C-H", "radicals_formed": "[CH]1CC(CCCc2ccncc2)C1 + [H]", "bond_dissociation_enthalpy_kj_per_mol": 418.8}
{"bond": "C-H", "radicals_formed": "[CH](Cc1ccncc1)CC1CCC1 + [H]", "bond_dissociation_enthalpy_kj_per_mol": 413.6}
{"bond": "C-H", "radicals_formed": "c1cc(CCC[C]2CCC2)ccn1 + [H]", "bond_dissociation_enthalpy_kj_per_mol": 413.0}
{"bond": "C-H", "radicals_formed": "[CH](CCc1ccncc1)C1CCC1 + [H]", "bond_dissociation_enthalpy_kj_per_mol": 411.2}
{"bond": "C-C", "radicals_formed": "[CH2]CCc1ccncc1 + [CH]1CCC1", "bond_dissociation_enthalpy_kj_per_mol": 378.7}
{"bond": "C-C", "radicals_formed": "[CH2]Cc1ccncc1 + [CH2]C1CCC1", "bond_dissociation_enthalpy_kj_per_mol": 373.0}
{"bond": "C-H", "radicals_formed": "[CH](CCC1CCC1)c1ccncc1 + [H]", "bond_dissociation_enthalpy_kj_per_mol": 369.0}
{"bond": "C-C", "radicals_formed": "[CH2]c1ccncc1 + [CH2]CC1CCC1", "bond_dissociation_enthalpy_kj_per_mol": 328.8}

### c1ccc(CCCCCc2ccccc2)cc1

{"bond": "C-H", "radicals_formed": "[c]1ccc(CCCCCc2ccccc2)cc1 + [H]", "bond_dissociation_enthalpy_kj_per_mol": 472.1}
{"bond": "C-H", "radicals_formed": "[c]1ccccc1CCCCCc1ccccc1 + [H]", "bond_dissociation_enthalpy_kj_per_mol": 466.8}
{"bond": "C-H", "radicals_formed": "[c]1cccc(CCCCCc2ccccc2)c1 + [H]", "bond_dissociation_enthalpy_kj_per_mol": 466.2}
{"bond": "C-C", "radicals_formed": "[c]1ccccc1 + [CH2]CCCCc1ccccc1", "bond_dissociation_enthalpy_kj_per_mol": 431.0}
{"bond": "C-H", "radicals_formed": "[CH](CCc1ccccc1)CCc1ccccc1 + [H]", "bond_dissociation_enthalpy_kj_per_mol": 407.5}
{"bond": "C-H", "radicals_formed": "[CH](CCCc1ccccc1)Cc1ccccc1 + [H]", "bond_dissociation_enthalpy_kj_per_mol": 406.0}
{"bond": "C-C", "radicals_formed": "[CH2]Cc1ccccc1 + [CH2]CCc1ccccc1", "bond_dissociation_enthalpy_kj_per_mol": 376.3}
{"bond": "C-H", "radicals_formed": "[CH](CCCCc1ccccc1)c1ccccc1 + [H]", "bond_dissociation_enthalpy_kj_per_mol": 368.2}
{"bond": "C-C", "radicals_formed": "[CH2]c1ccccc1 + [CH2]CCCc1ccccc1", "bond_dissociation_enthalpy_kj_per_mol": 323.7}

### c1ccc(CCCc2ccccc2)cc1

{"bond": "C-H", "radicals_formed": "[c]1ccc(CCCc2ccccc2)cc1 + [H]", "bond_dissociation_enthalpy_kj_per_mol": 472.1}
{"bond": "C-H", "radicals_formed": "[c]1cccc(CCCc2ccccc2)c1 + [H]", "bond_dissociation_enthalpy_kj_per_mol": 470.1}
{"bond": "C-H", "radicals_formed": "[c]1ccccc1CCCc1ccccc1 + [H]", "bond_dissociation_enthalpy_kj_per_mol": 469.1}
{"bond": "C-C", "radicals_formed": "[c]1ccccc1 + [CH2]CCc1ccccc1", "bond_dissociation_enthalpy_kj_per_mol": 432.8}
{"bond": "C-H", "radicals_formed": "[CH](Cc1ccccc1)Cc1ccccc1 + [H]", "bond_dissociation_enthalpy_kj_per_mol": 415.4}
{"bond": "C-H", "radicals_formed": "[CH](CCc1ccccc1)c1ccccc1 + [H]", "bond_dissociation_enthalpy_kj_per_mol": 366.8}
{"bond": "C-C", "radicals_formed": "[CH2]c1ccccc1 + [CH2]Cc1ccccc1", "bond_dissociation_enthalpy_kj_per_mol": 328.5}

### c1ccc(CCCc2ccco2)cc1

{"bond": "C-H", "radicals_formed": "[c]1ccoc1CCCc1ccccc1 + [H]", "bond_dissociation_enthalpy_kj_per_mol": 501.8}
{"bond": "C-H", "radicals_formed": "[c]1coc(CCCc2ccccc2)c1 + [H]", "bond_dissociation_enthalpy_kj_per_mol": 500.6}
{"bond": "C-H", "radicals_formed": "[c]1ccc(CCCc2ccccc2)o1 + [H]", "bond_dissociation_enthalpy_kj_per_mol": 500.5}
{"bond": "C-C", "radicals_formed": "[CH2]CCc1ccccc1 + [c]1ccco1", "bond_dissociation_enthalpy_kj_per_mol": 474.2}
{"bond": "C-H", "radicals_formed": "[c]1ccc(CCCc2ccco2)cc1 + [H]", "bond_dissociation_enthalpy_kj_per_mol": 472.1}
{"bond": "C-H", "radicals_formed": "[c]1ccccc1CCCc1ccco1 + [H]", "bond_dissociation_enthalpy_kj_per_mol": 471.5}
{"bond": "C-H", "radicals_formed": "[c]1cccc(CCCc2ccco2)c1 + [H]", "bond_dissociation_enthalpy_kj_per_mol": 470.1}
{"bond": "C-C", "radicals_formed": "[c]1ccccc1 + [CH2]CCc1ccco1", "bond_dissociation_enthalpy_kj_per_mol": 433.8}
{"bond": "C-H", "radicals_formed": "[CH](Cc1ccccc1)Cc1ccco1 + [H]", "bond_dissociation_enthalpy_kj_per_mol": 418.6}
{"bond": "C-H", "radicals_formed": "[CH](CCc1ccco1)c1ccccc1 + [H]", "bond_dissociation_enthalpy_kj_per_mol": 372.2}
{"bond": "C-H", "radicals_formed": "[CH](CCc1ccccc1)c1ccco1 + [H]", "bond_dissociation_enthalpy_kj_per_mol": 358.8}
{"bond": "C-C", "radicals_formed": "[CH2]c1ccccc1 + [CH2]Cc1ccco1", "bond_dissociation_enthalpy_kj_per_mol": 331.6}
{"bond": "C-C", "radicals_formed": "[CH2]Cc1ccccc1 + [CH2]c1ccco1", "bond_dissociation_enthalpy_kj_per_mol": 317.8}

### BrCCCCc1ccccc1

{"bond": "C-H", "radicals_formed": "BrCCCCc1cc[c]cc1 + [H]", "bond_dissociation_enthalpy_kj_per_mol": 472.6}
{"bond": "C-H", "radicals_formed": "BrCCCCc1c[c]ccc1 + [H]", "bond_dissociation_enthalpy_kj_per_mol": 470.6}
{"bond": "C-H", "radicals_formed": "BrCCCCc1[c]cccc1 + [H]", "bond_dissociation_enthalpy_kj_per_mol": 469.6}
{"bond": "C-C", "radicals_formed": "[CH2]CCCBr + [c]1ccccc1", "bond_dissociation_enthalpy_kj_per_mol": 430.1}
{"bond": "C-H", "radicals_formed": "BrCC[CH]Cc1ccccc1 + [H]", "bond_dissociation_enthalpy_kj_per_mol": 414.8}
{"bond": "C-H", "radicals_formed": "Br[CH]CCCc1ccccc1 + [H]", "bond_dissociation_enthalpy_kj_per_mol": 410.9}
{"bond": "C-H", "radicals_formed": "BrC[CH]CCc1ccccc1 + [H]", "bond_dissociation_enthalpy_kj_per_mol": 403.2}
{"bond": "C-C", "radicals_formed": "[CH2]Br + [CH2]CCc1ccccc1", "bond_dissociation_enthalpy_kj_per_mol": 377.1}
{"bond": "C-C", "radicals_formed": "[CH2]CBr + [CH2]Cc1ccccc1", "bond_dissociation_enthalpy_kj_per_mol": 368.2}
{"bond": "C-H", "radicals_formed": "BrCCC[CH]c1ccccc1 + [H]", "bond_dissociation_enthalpy_kj_per_mol": 365.4}
{"bond": "C-C", "radicals_formed": "[CH2]CCBr + [CH2]c1ccccc1", "bond_dissociation_enthalpy_kj_per_mol": 325.4}
{"bond": "C-Br", "radicals_formed": "[Br] + [CH2]CCCc1ccccc1", "bond_dissociation_enthalpy_kj_per_mol": 298.7}

### BrCCCc1cccs1

{"bond": "C-H", "radicals_formed": "BrCCCc1cc[c]s1 + [H]", "bond_dissociation_enthalpy_kj_per_mol": 492.0}
{"bond": "C-H", "radicals_formed": "BrCCCc1[c]ccs1 + [H]", "bond_dissociation_enthalpy_kj_per_mol": 484.4}
{"bond": "C-H", "radicals_formed": "BrCCCc1c[c]cs1 + [H]", "bond_dissociation_enthalpy_kj_per_mol": 482.6}
{"bond": "C-C", "radicals_formed": "[CH2]CCBr + [c]1cccs1", "bond_dissociation_enthalpy_kj_per_mol": 457.5}
{"bond": "C-H", "radicals_formed": "Br[CH]CCc1cccs1 + [H]", "bond_dissociation_enthalpy_kj_per_mol": 416.0}
{"bond": "C-H", "radicals_formed": "BrC[CH]Cc1cccs1 + [H]", "bond_dissociation_enthalpy_kj_per_mol": 404.5}
{"bond": "C-C", "radicals_formed": "[CH2]Br + [CH2]Cc1cccs1", "bond_dissociation_enthalpy_kj_per_mol": 382.6}
{"bond": "C-H", "radicals_formed": "BrCC[CH]c1cccs1 + [H]", "bond_dissociation_enthalpy_kj_per_mol": 360.6}
{"bond": "C-C", "radicals_formed": "[CH2]CBr + [CH2]c1cccs1", "bond_dissociation_enthalpy_kj_per_mol": 309.8}
{"bond": "C-Br", "radicals_formed": "[Br] + [CH2]CCc1cccs1", "bond_dissociation_enthalpy_kj_per_mol": 302.9}

### C#CC(Br)CC

{"bond": "C-H", "radicals_formed": "[C]#CC(Br)CC + [H]", "bond_dissociation_enthalpy_kj_per_mol": 558.8}
{"bond": "C-C", "radicals_formed": "[C]#C + CC[CH]Br", "bond_dissociation_enthalpy_kj_per_mol": 507.4}
{"bond": "C-H", "radicals_formed": "C#CC(Br)C[CH2] + [H]", "bond_dissociation_enthalpy_kj_per_mol": 426.1}
{"bond": "C-H", "radicals_formed": "C#CC(Br)[CH]C + [H]", "bond_dissociation_enthalpy_kj_per_mol": 402.5}
{"bond": "C-C", "radicals_formed": "C#CC([CH2])Br + [CH3]", "bond_dissociation_enthalpy_kj_per_mol": 371.4}
{"bond": "C-H", "radicals_formed": "C#C[C](Br)CC + [H]", "bond_dissociation_enthalpy_kj_per_mol": 364.2}
{"bond": "C-C", "radicals_formed": "C#C[CH]Br + [CH2]C", "bond_dissociation_enthalpy_kj_per_mol": 328.8}
{"bond": "C-Br", "radicals_formed": "C#C[CH]CC + [Br]", "bond_dissociation_enthalpy_kj_per_mol": 241.9}